Calculated bond dissociation enthalpies (isolated molecules, 298.15 K, some bonds left out, ±0.02 eV):

**COCCC(C=O)COC**

{"bond": "C-C", "radicals_formed": "COCC[CH]C=O + [CH2]OC", "bond_dissociation_enthalpy_ev": 3.327}
{"bond": "C-C", "radicals_formed": "[CH2]COC + COC[CH]C=O", "bond_dissociation_enthalpy_ev": 3.558}
{"bond": "C-C", "radicals_formed": "COC[CH]CCOC + formyl radical ([CH]=O)", "bond_dissociation_enthalpy_ev": 3.631}
{"bond": "C-O", "radicals_formed": "COCCC(C=O)C[O] + methyl radical ([CH3])", "bond_dissociation_enthalpy_ev": 3.652}
{"bond": "C-O", "radicals_formed": "methyl radical ([CH3]) + COCC(C=O)CC[O]", "bond_dissociation_enthalpy_ev": 3.654}
{"bond": "C-O", "radicals_formed": "[CH2]C(C=O)CCOC + methoxy radical (C[O])", "bond_dissociation_enthalpy_ev": 3.728}
{"bond": "C-O", "radicals_formed": "methoxy radical (C[O]) + [CH2]CC(C=O)COC", "bond_dissociation_enthalpy_ev": 3.774}
{"bond": "C-C", "radicals_formed": "[CH2]OC + [CH2]C(C=O)COC", "bond_dissociation_enthalpy_ev": 3.817}
{"bond": "C-H", "radicals_formed": "COCC[C](C=O)COC + hydrogen atom ([H])", "bond_dissociation_enthalpy_ev": 3.826}
{"bond": "C-H", "radicals_formed": "COCCC([C]=O)COC + hydrogen atom ([H])", "bond_dissociation_enthalpy_ev": 3.867}
{"bond": "C-H", "radicals_formed": "CO[CH]C(C=O)CCOC + hydrogen atom ([H])", "bond_dissociation_enthalpy_ev": 4.110}
{"bond": "C-H", "radicals_formed": "CO[CH]CC(C=O)COC + hydrogen atom ([H])", "bond_dissociation_enthalpy_ev": 4.132}
{"bond": "C-H", "radicals_formed": "[CH2]OCC(C=O)CCOC + hydrogen atom ([H])", "bond_dissociation_enthalpy_ev": 4.185}
{"bond": "C-H", "radicals_formed": "[CH2]OCCC(C=O)COC + hydrogen atom ([H])", "bond_dissociation_enthalpy_ev": 4.234}
{"bond": "C-H", "radicals_formed": "COC[CH]C(C=O)COC + hydrogen atom ([H])", "bond_dissociation_enthalpy_ev": 4.347}

**COc1ccc(C(C=O)CC2CCC2)cc1**

{"bond": "C-O", "radicals_formed": "methyl radical ([CH3]) + [O]c1ccc(C(C=O)CC2CCC2)cc1", "bond_dissociation_enthalpy_ev": 2.816}
{"bond": "C-C", "radicals_formed": "COc1ccc([CH]C=O)cc1 + [CH2]C1CCC1", "bond_dissociation_enthalpy_ev": 3.052}
{"bond": "C-C", "radicals_formed": "COc1ccc([CH]CC2CCC2)cc1 + formyl radical ([CH]=O)", "bond_dissociation_enthalpy_ev": 3.135}
{"bond": "C-H", "radicals_formed": "COc1ccc([C](C=O)CC2CCC2)cc1 + hydrogen atom ([H])", "bond_dissociation_enthalpy_ev": 3.502}
{"bond": "C-H", "radicals_formed": "COc1ccc(C([C]=O)CC2CCC2)cc1 + hydrogen atom ([H])", "bond_dissociation_enthalpy_ev": 3.892}
{"bond": "C-C", "radicals_formed": "[CH2]C(C=O)c1ccc(OC)cc1 + [CH]1CCC1", "bond_dissociation_enthalpy_ev": 3.969}
{"bond": "C-C", "radicals_formed": "COc1cc[c]cc1 + O=C[CH]CC1CCC1", "bond_dissociation_enthalpy_ev": 4.071}
{"bond": "C-H", "radicals_formed": "[CH2]Oc1ccc(C(C=O)CC2CCC2)cc1 + hydrogen atom ([H])", "bond_dissociation_enthalpy_ev": 4.236}
{"bond": "C-H", "radicals_formed": "COc1ccc(C(C=O)C[C]2CCC2)cc1 + hydrogen atom ([H])", "bond_dissociation_enthalpy_ev": 4.279}
{"bond": "C-H", "radicals_formed": "COc1ccc(C([CH]C2CCC2)C=O)cc1 + hydrogen atom ([H])", "bond_dissociation_enthalpy_ev": 4.292}
{"bond": "C-H", "radicals_formed": "COc1ccc(C(C=O)CC2C[CH]C2)cc1 + hydrogen atom ([H])", "bond_dissociation_enthalpy_ev": 4.339}
{"bond": "C-H", "radicals_formed": "COc1ccc(C(C=O)CC2[CH]CC2)cc1 + hydrogen atom ([H])", "bond_dissociation_enthalpy_ev": 4.359}
{"bond": "C-O", "radicals_formed": "methoxy radical (C[O]) + O=CC(CC1CCC1)c1cc[c]cc1", "bond_dissociation_enthalpy_ev": 4.424}
{"bond": "C-H", "radicals_formed": "COc1c[c]c(C(C=O)CC2CCC2)cc1 + hydrogen atom ([H])", "bond_dissociation_enthalpy_ev": 4.880}
{"bond": "C-H", "radicals_formed": "COc1[c]cc(C(C=O)CC2CCC2)cc1 + hydrogen atom ([H])", "bond_dissociation_enthalpy_ev": 4.881}

**COc1ccc(C(C=O)CCCO)cc1**

{"bond": "C-O", "radicals_formed": "methyl radical ([CH3]) + [O]c1ccc(C(C=O)CCCO)cc1", "bond_dissociation_enthalpy_ev": 2.837}
{"bond": "C-C", "radicals_formed": "COc1ccc([CH]C=O)cc1 + [CH2]CCO", "bond_dissociation_enthalpy_ev": 3.127}
{"bond": "C-C", "radicals_formed": "COc1ccc([CH]CCCO)cc1 + formyl radical ([CH]=O)", "bond_dissociation_enthalpy_ev": 3.150}
{"bond": "C-H", "radicals_formed": "COc1ccc([C](C=O)CCCO)cc1 + hydrogen atom ([H])", "bond_dissociation_enthalpy_ev": 3.401}
{"bond": "C-C", "radicals_formed": "[CH2]CC(C=O)c1ccc(OC)cc1 + [CH2]O", "bond_dissociation_enthalpy_ev": 3.806}
{"bond": "C-H", "radicals_formed": "COc1ccc(C([C]=O)CCCO)cc1 + hydrogen atom ([H])", "bond_dissociation_enthalpy_ev": 3.940}
{"bond": "C-C", "radicals_formed": "[CH2]C(C=O)c1ccc(OC)cc1 + [CH2]CO", "bond_dissociation_enthalpy_ev": 3.966}
{"bond": "C-C", "radicals_formed": "COc1cc[c]cc1 + O=C[CH]CCCO", "bond_dissociation_enthalpy_ev": 3.991}
{"bond": "C-O", "radicals_formed": "[CH2]CCC(C=O)c1ccc(OC)cc1 + hydroxyl radical ([OH])", "bond_dissociation_enthalpy_ev": 4.123}
{"bond": "C-H", "radicals_formed": "COc1ccc(C(C=O)CC[CH]O)cc1 + hydrogen atom ([H])", "bond_dissociation_enthalpy_ev": 4.130}
{"bond": "C-H", "radicals_formed": "[CH2]Oc1ccc(C(C=O)CCCO)cc1 + hydrogen atom ([H])", "bond_dissociation_enthalpy_ev": 4.242}
{"bond": "C-H", "radicals_formed": "COc1ccc(C([CH]CCO)C=O)cc1 + hydrogen atom ([H])", "bond_dissociation_enthalpy_ev": 4.282}
{"bond": "C-H", "radicals_formed": "COc1ccc(C(C=O)C[CH]CO)cc1 + hydrogen atom ([H])", "bond_dissociation_enthalpy_ev": 4.286}
{"bond": "C-O", "radicals_formed": "methoxy radical (C[O]) + O=CC(CCCO)c1cc[c]cc1", "bond_dissociation_enthalpy_ev": 4.432}
{"bond": "O-H", "radicals_formed": "COc1ccc(C(C=O)CCC[O])cc1 + hydrogen atom ([H])", "bond_dissociation_enthalpy_ev": 4.615}
{"bond": "C-H", "radicals_formed": "COc1c[c]c(C(C=O)CCCO)cc1 + hydrogen atom ([H])", "bond_dissociation_enthalpy_ev": 4.886}
{"bond": "C-H", "radicals_formed": "COc1[c]cc(C(C=O)CCCO)cc1 + hydrogen atom ([H])", "bond_dissociation_enthalpy_ev": 4.922}

**COc1ccc(CC(C=O)C(C)(C)C)cc1**

{"bond": "C-O", "radicals_formed": "methyl radical ([CH3]) + CC(C)(C)C(C=O)Cc1ccc([O])cc1", "bond_dissociation_enthalpy_ev": 2.763}
{"bond": "C-C", "radicals_formed": "[CH2]c1ccc(OC)cc1 + CC(C)(C)[CH]C=O", "bond_dissociation_enthalpy_ev": 2.888}
{"bond": "C-C", "radicals_formed": "COc1ccc(C[CH]C=O)cc1 + tert-butyl radical (C[C](C)C)", "bond_dissociation_enthalpy_ev": 3.233}
{"bond": "C-C", "radicals_formed": "COc1ccc(C[CH]C(C)(C)C)cc1 + formyl radical ([CH]=O)", "bond_dissociation_enthalpy_ev": 3.538}
{"bond": "C-C", "radicals_formed": "COc1ccc(CC(C=O)[C](C)C)cc1 + methyl radical ([CH3])", "bond_dissociation_enthalpy_ev": 3.659}
{"bond": "C-H", "radicals_formed": "COc1ccc([CH]C(C=O)C(C)(C)C)cc1 + hydrogen atom ([H])", "bond_dissociation_enthalpy_ev": 3.766}
{"bond": "C-H", "radicals_formed": "COc1ccc(C[C](C=O)C(C)(C)C)cc1 + hydrogen atom ([H])", "bond_dissociation_enthalpy_ev": 3.798}
{"bond": "C-H", "radicals_formed": "COc1ccc(CC([C]=O)C(C)(C)C)cc1 + hydrogen atom ([H])", "bond_dissociation_enthalpy_ev": 3.843}
{"bond": "C-H", "radicals_formed": "[CH2]Oc1ccc(CC(C=O)C(C)(C)C)cc1 + hydrogen atom ([H])", "bond_dissociation_enthalpy_ev": 4.226}
{"bond": "C-O", "radicals_formed": "methoxy radical (C[O]) + CC(C)(C)C(C=O)Cc1cc[c]cc1", "bond_dissociation_enthalpy_ev": 4.410}
{"bond": "C-H", "radicals_formed": "[CH2]C(C)(C)C(C=O)Cc1ccc(OC)cc1 + hydrogen atom ([H])", "bond_dissociation_enthalpy_ev": 4.445}
{"bond": "C-C", "radicals_formed": "COc1cc[c]cc1 + [CH2]C(C=O)C(C)(C)C", "bond_dissociation_enthalpy_ev": 4.495}
{"bond": "C-H", "radicals_formed": "COc1c[c]c(CC(C=O)C(C)(C)C)cc1 + hydrogen atom ([H])", "bond_dissociation_enthalpy_ev": 4.863}
{"bond": "C-H", "radicals_formed": "COc1[c]cc(CC(C=O)C(C)(C)C)cc1 + hydrogen atom ([H])", "bond_dissociation_enthalpy_ev": 4.880}

**COc1ccc(CC(C=O)S(C)=O)cc1**

{"bond": "C-S", "radicals_formed": "COc1ccc(C[CH]C=O)cc1 + C[S]=O", "bond_dissociation_enthalpy_ev": 1.865}
{"bond": "C-S", "radicals_formed": "COc1ccc(CC(C=O)[S]=O)cc1 + methyl radical ([CH3])", "bond_dissociation_enthalpy_ev": 2.369}
{"bond": "C-O", "radicals_formed": "methyl radical ([CH3]) + CS(=O)C(C=O)Cc1ccc([O])cc1", "bond_dissociation_enthalpy_ev": 2.819}
{"bond": "C-C", "radicals_formed": "[CH2]c1ccc(OC)cc1 + CS(=O)[CH]C=O", "bond_dissociation_enthalpy_ev": 3.043}
{"bond": "C-C", "radicals_formed": "COc1ccc(C[CH]S(C)=O)cc1 + formyl radical ([CH]=O)", "bond_dissociation_enthalpy_ev": 3.445}
{"bond": "C-H", "radicals_formed": "COc1ccc([CH]C(C=O)S(C)=O)cc1 + hydrogen atom ([H])", "bond_dissociation_enthalpy_ev": 3.717}
{"bond": "C-H", "radicals_formed": "COc1ccc(C[C](C=O)S(C)=O)cc1 + hydrogen atom ([H])", "bond_dissociation_enthalpy_ev": 3.806}
{"bond": "C-H", "radicals_formed": "COc1ccc(CC([C]=O)S(C)=O)cc1 + hydrogen atom ([H])", "bond_dissociation_enthalpy_ev": 3.908}
{"bond": "C-H", "radicals_formed": "[CH2]Oc1ccc(CC(C=O)S(C)=O)cc1 + hydrogen atom ([H])", "bond_dissociation_enthalpy_ev": 4.237}
{"bond": "C-H", "radicals_formed": "[CH2]S(=O)C(C=O)Cc1ccc(OC)cc1 + hydrogen atom ([H])", "bond_dissociation_enthalpy_ev": 4.363}
{"bond": "C-O", "radicals_formed": "methoxy radical (C[O]) + CS(=O)C(C=O)Cc1cc[c]cc1", "bond_dissociation_enthalpy_ev": 4.427}
{"bond": "C-C", "radicals_formed": "COc1cc[c]cc1 + [CH2]C(C=O)S(C)=O", "bond_dissociation_enthalpy_ev": 4.433}
{"bond": "C-H", "radicals_formed": "COc1c[c]c(CC(C=O)S(C)=O)cc1 + hydrogen atom ([H])", "bond_dissociation_enthalpy_ev": 4.874}
{"bond": "C-H", "radicals_formed": "COc1[c]cc(CC(C=O)S(C)=O)cc1 + hydrogen atom ([H])", "bond_dissociation_enthalpy_ev": 4.884}

**CP(C)C(C=O)CS(C)(=O)=O**

{"bond": "C-P", "radicals_formed": "C[P]C + CS(=O)(=O)C[CH]C=O", "bond_dissociation_enthalpy_ev": 2.743}
{"bond": "C-S", "radicals_formed": "[CH2]C(C=O)P(C)C + C[S](=O)=O", "bond_dissociation_enthalpy_ev": 3.057}
{"bond": "C-S", "radicals_formed": "CP(C)C(C=O)C[S](=O)=O + methyl radical ([CH3])", "bond_dissociation_enthalpy_ev": 3.118}
{"bond": "C-P", "radicals_formed": "methyl radical ([CH3]) + C[P]C(C=O)CS(C)(=O)=O", "bond_dissociation_enthalpy_ev": 3.218}
{"bond": "C-C", "radicals_formed": "CP(C)[CH]CS(C)(=O)=O + formyl radical ([CH]=O)", "bond_dissociation_enthalpy_ev": 3.340}
{"bond": "C-C", "radicals_formed": "CP(C)[CH]C=O + [CH2]S(C)(=O)=O", "bond_dissociation_enthalpy_ev": 3.447}
{"bond": "C-H", "radicals_formed": "CP(C)[C](C=O)CS(C)(=O)=O + hydrogen atom ([H])", "bond_dissociation_enthalpy_ev": 3.619}
{"bond": "C-H", "radicals_formed": "CP(C)C([C]=O)CS(C)(=O)=O + hydrogen atom ([H])", "bond_dissociation_enthalpy_ev": 3.897}
{"bond": "C-H", "radicals_formed": "CP(C)C([CH]S(C)(=O)=O)C=O + hydrogen atom ([H])", "bond_dissociation_enthalpy_ev": 4.191}
{"bond": "C-H", "radicals_formed": "[CH2]P(C)C(C=O)CS(C)(=O)=O + hydrogen atom ([H])", "bond_dissociation_enthalpy_ev": 4.228}
{"bond": "C-H", "radicals_formed": "[CH2]S(=O)(=O)CC(C=O)P(C)C + hydrogen atom ([H])", "bond_dissociation_enthalpy_ev": 4.507}

**CP(C)CC(C=O)C=O**

{"bond": "C-C", "radicals_formed": "CP(C)C[CH]C=O + formyl radical ([CH]=O)", "bond_dissociation_enthalpy_ev": 2.959}
{"bond": "C-C", "radicals_formed": "[CH2]P(C)C + O=C[CH]C=O", "bond_dissociation_enthalpy_ev": 3.147}
{"bond": "C-P", "radicals_formed": "C[P]C + [CH2]C(C=O)C=O", "bond_dissociation_enthalpy_ev": 3.154}
{"bond": "C-P", "radicals_formed": "methyl radical ([CH3]) + C[P]CC(C=O)C=O", "bond_dissociation_enthalpy_ev": 3.209}
{"bond": "C-H", "radicals_formed": "CP(C)C[C](C=O)C=O + hydrogen atom ([H])", "bond_dissociation_enthalpy_ev": 3.481}
{"bond": "C-H", "radicals_formed": "CP(C)CC([C]=O)C=O + hydrogen atom ([H])", "bond_dissociation_enthalpy_ev": 3.861}
{"bond": "C-H", "radicals_formed": "CP(C)[CH]C(C=O)C=O + hydrogen atom ([H])", "bond_dissociation_enthalpy_ev": 4.092}
{"bond": "C-H", "radicals_formed": "[CH2]P(C)CC(C=O)C=O + hydrogen atom ([H])", "bond_dissociation_enthalpy_ev": 4.218}

**CS(=O)(=O)CC(C=O)C(F)F**

{"bond": "C-S", "radicals_formed": "C[S](=O)=O + [CH2]C(C=O)C(F)F", "bond_dissociation_enthalpy_ev": 3.096}
{"bond": "C-S", "radicals_formed": "methyl radical ([CH3]) + O=CC(C[S](=O)=O)C(F)F", "bond_dissociation_enthalpy_ev": 3.146}
{"bond": "C-C", "radicals_formed": "CS(=O)(=O)C[CH]C(F)F + formyl radical ([CH]=O)", "bond_dissociation_enthalpy_ev": 3.482}
{"bond": "C-C", "radicals_formed": "CS(=O)(=O)C[CH]C=O + F[CH]F", "bond_dissociation_enthalpy_ev": 3.536}
{"bond": "C-C", "radicals_formed": "[CH2]S(C)(=O)=O + O=C[CH]C(F)F", "bond_dissociation_enthalpy_ev": 3.701}
{"bond": "C-H", "radicals_formed": "CS(=O)(=O)C[C](C=O)C(F)F + hydrogen atom ([H])", "bond_dissociation_enthalpy_ev": 3.867}
{"bond": "C-H", "radicals_formed": "CS(=O)(=O)CC([C]=O)C(F)F + hydrogen atom ([H])", "bond_dissociation_enthalpy_ev": 3.921}
{"bond": "C-H", "radicals_formed": "CS(=O)(=O)[CH]C(C=O)C(F)F + hydrogen atom ([H])", "bond_dissociation_enthalpy_ev": 4.380}
{"bond": "C-H", "radicals_formed": "CS(=O)(=O)CC(C=O)[C](F)F + hydrogen atom ([H])", "bond_dissociation_enthalpy_ev": 4.399}
{"bond": "C-F", "radicals_formed": "CS(=O)(=O)CC([CH]F)C=O + fluorine atom ([F])", "bond_dissociation_enthalpy_ev": 5.186}